# Computed heats of reaction (gas phase, 298.15 K, ±3 kJ/mol)

reaction	type	ΔH (kJ/mol)	Gibbs energy of reaction (kJ/mol)	log10 K
O=C1CCC(F)CC1[N+](=O)[O-] + methylamine, CN -> CN=C1CCC(F)CC1[N+](=O)[O-] + water, O	imine formation with methylamine	-8	-4	0.7
O=C1CCC(F)CC1[N+](=O)[O-] + 3 hydrogen, [H][H] -> NC1CC(F)CCC1=O + 2 water, O	reduction of the nitro group with hydrogen	-453	-440	77.1
O=C1CCC(F)CC1[N+](=O)[O-] + chlorine, ClCl -> O=C1CCC(F)(Cl)CC1[N+](=O)[O-] + hydrogen chloride, Cl	chlorination of a saturated carbon	-128	-125	21.8
O=C1CCC(F)CC1[N+](=O)[O-] + hydroxylamine, NO -> O=[N+]([O-])C1CC(F)CCC1=NO + water, O	oxime formation	-51	-44	7.6
O=C1CCC(F)CC1[N+](=O)[O-] + hydrogen, [H][H] -> O=[N+]([O-])C1CC(F)CCC1O	hydrogenation of the C=O bond	-87	-48	8.5
O=C1CCC(F)CC1[N+](=O)[O-] + hydrogen cyanide, C#N -> N#CC1(O)CCC(F)CC1[N+](=O)[O-]	addition of hydrogen cyanide to the carbonyl group	-63	-12	2.2
O=C1CCC(F)CC1[N+](=O)[O-] + water, O -> O=[N+]([O-])C1CC(F)CCC1(O)O	hydration of the carbonyl group	-51	1	-0.2
O=C1CCC(F)CC1[N+](=O)[O-] + chlorine, ClCl -> O=C1CC(Cl)C(F)CC1[N+](=O)[O-] + hydrogen chloride, Cl	chlorination of a saturated carbon	-117	-114	20.0